Bond dissociation enthalpies (computed, isolated molecules, 298.15 K, from a machine-learned potential, ±0.6 kcal/mol)

FC(F)(F)c1cc2cccc(S)c2[nH]1:

bond	radicals formed	bond dissociation enthalpy (kcal/mol)
C-H	FC(F)(F)c1[c]c2cccc(S)c2[nH]1 + hydrogen atom, [H]	120.9
C-F	fluorine atom, [F] + F[C](F)c1cc2cccc(S)c2[nH]1	118.2
C-C	F[C](F)F + Sc1cccc2c[c][nH]c12	115.8
C-H	FC(F)(F)c1cc2cc[c]c(S)c2[nH]1 + hydrogen atom, [H]	114.0
C-H	FC(F)(F)c1cc2[c]ccc(S)c2[nH]1 + hydrogen atom, [H]	113.6
C-H	FC(F)(F)c1cc2c[c]cc(S)c2[nH]1 + hydrogen atom, [H]	113.3
N-H	FC(F)(F)C1=Cc2cccc(S)c2[N]1 + hydrogen atom, [H]	90.5
C-S	FC(F)(F)c1cc2ccc[c]c2[nH]1 + sulfanyl radical, [SH]	90.3
S-H	FC(F)(F)c1cc2cccc([S])c2[nH]1 + hydrogen atom, [H]	77.0

FC(F)(F)c1cc2ccccc2[nH]1:

bond	radicals formed	bond dissociation enthalpy (kcal/mol)
C-H	FC(F)(F)c1[c]c2ccccc2[nH]1 + hydrogen atom, [H]	120.7
C-F	fluorine atom, [F] + F[C](F)c1cc2ccccc2[nH]1	117.6
C-C	F[C](F)F + [c]1cc2ccccc2[nH]1	115.4
C-H	FC(F)(F)c1cc2[c]cccc2[nH]1 + hydrogen atom, [H]	113.4
C-H	FC(F)(F)c1cc2c[c]ccc2[nH]1 + hydrogen atom, [H]	113.3
C-H	FC(F)(F)c1cc2ccc[c]c2[nH]1 + hydrogen atom, [H]	113.2
C-H	FC(F)(F)c1cc2cc[c]cc2[nH]1 + hydrogen atom, [H]	113.1
N-H	FC(F)(F)C1=Cc2ccccc2[N]1 + hydrogen atom, [H]	92.5

FC(F)(F)c1cccc2cc(Br)[nH]c12:

bond	radicals formed	bond dissociation enthalpy (kcal/mol)
C-H	FC(F)(F)c1cccc2[c]c(Br)[nH]c12 + hydrogen atom, [H]	121.4
C-F	fluorine atom, [F] + F[C](F)c1cccc2cc(Br)[nH]c12	118.5
C-H	FC(F)(F)c1[c]ccc2cc(Br)[nH]c12 + hydrogen atom, [H]	114.3
C-H	FC(F)(F)c1c[c]cc2cc(Br)[nH]c12 + hydrogen atom, [H]	113.8
C-H	FC(F)(F)c1cc[c]c2cc(Br)[nH]c12 + hydrogen atom, [H]	113.6
C-C	F[C](F)F + Brc1cc2ccc[c]c2[nH]1	111.9
N-H	FC(F)(F)c1cccc2c1[N]C(Br)=C2 + hydrogen atom, [H]	94.5
C-Br	FC(F)(F)c1cccc2c[c][nH]c12 + bromine atom, [Br]	86.1

FC(F)(F)c1cccc2cc(Cl)[nH]c12:

bond	radicals formed	bond dissociation enthalpy (kcal/mol)
C-H	FC(F)(F)c1cccc2[c]c(Cl)[nH]c12 + hydrogen atom, [H]	121.6
C-F	fluorine atom, [F] + F[C](F)c1cccc2cc(Cl)[nH]c12	118.6
C-H	FC(F)(F)c1[c]ccc2cc(Cl)[nH]c12 + hydrogen atom, [H]	114.3
C-H	FC(F)(F)c1c[c]cc2cc(Cl)[nH]c12 + hydrogen atom, [H]	113.8
C-H	FC(F)(F)c1cc[c]c2cc(Cl)[nH]c12 + hydrogen atom, [H]	113.6
C-C	F[C](F)F + Clc1cc2ccc[c]c2[nH]1	111.9
C-Cl	FC(F)(F)c1cccc2c[c][nH]c12 + chlorine atom, [Cl]	100.9
N-H	FC(F)(F)c1cccc2c1[N]C(Cl)=C2 + hydrogen atom, [H]	94.1

Fc1cc2cccc(-c3ccccc3)c2[nH]1:

bond	radicals formed	bond dissociation enthalpy (kcal/mol)
C-F	fluorine atom, [F] + [c]1cc2cccc(-c3ccccc3)c2[nH]1	129.7
C-H	Fc1[c]c2cccc(-c3ccccc3)c2[nH]1 + hydrogen atom, [H]	121.6
C-C	Fc1cc2ccc[c]c2[nH]1 + phenyl radical, [c]1ccccc1	119.9
C-H	Fc1cc2[c]ccc(-c3ccccc3)c2[nH]1 + hydrogen atom, [H]	113.5
C-H	Fc1cc2cc[c]c(-c3ccccc3)c2[nH]1 + hydrogen atom, [H]	113.4
C-H	Fc1cc2c[c]cc(-c3ccccc3)c2[nH]1 + hydrogen atom, [H]	113.0
C-H	Fc1cc2cccc(-c3cc[c]cc3)c2[nH]1 + hydrogen atom, [H]	113.0
C-H	Fc1cc2cccc(-c3c[c]ccc3)c2[nH]1 + hydrogen atom, [H]	112.5
C-H	Fc1cc2cccc(-c3[c]cccc3)c2[nH]1 + hydrogen atom, [H]	111.6
N-H	FC1=Cc2cccc(-c3ccccc3)c2[N]1 + hydrogen atom, [H]	87.0

Fc1cc2cccc(Cl)c2[nH]1:

bond	radicals formed	bond dissociation enthalpy (kcal/mol)
C-F	fluorine atom, [F] + Clc1cccc2c[c][nH]c12	129.7
C-H	Fc1[c]c2cccc(Cl)c2[nH]1 + hydrogen atom, [H]	121.9
C-H	Fc1cc2cc[c]c(Cl)c2[nH]1 + hydrogen atom, [H]	114.9
C-H	Fc1cc2[c]ccc(Cl)c2[nH]1 + hydrogen atom, [H]	113.9
C-H	Fc1cc2c[c]cc(Cl)c2[nH]1 + hydrogen atom, [H]	113.2
C-Cl	Fc1cc2ccc[c]c2[nH]1 + chlorine atom, [Cl]	98.7
N-H	FC1=Cc2cccc(Cl)c2[N]1 + hydrogen atom, [H]	88.8

Fc1cc2cccc(F)c2[nH]1:

bond	radicals formed	bond dissociation enthalpy (kcal/mol)
C-F	fluorine atom, [F] + Fc1cccc2c[c][nH]c12	129.7
C-F	Fc1cc2ccc[c]c2[nH]1 + fluorine atom, [F]	126.0
C-H	Fc1[c]c2cccc(F)c2[nH]1 + hydrogen atom, [H]	122.0
C-H	Fc1cc2cc[c]c(F)c2[nH]1 + hydrogen atom, [H]	115.6
C-H	Fc1cc2[c]ccc(F)c2[nH]1 + hydrogen atom, [H]	114.2
C-H	Fc1cc2c[c]cc(F)c2[nH]1 + hydrogen atom, [H]	113.3
N-H	FC1=Cc2cccc(F)c2[N]1 + hydrogen atom, [H]	87.7

Fc1cc2cccc(S)c2[nH]1:

bond	radicals formed	bond dissociation enthalpy (kcal/mol)
C-F	fluorine atom, [F] + Sc1cccc2c[c][nH]c12	129.7
C-H	Fc1[c]c2cccc(S)c2[nH]1 + hydrogen atom, [H]	121.6
C-H	Fc1cc2cc[c]c(S)c2[nH]1 + hydrogen atom, [H]	114.0
C-H	Fc1cc2[c]ccc(S)c2[nH]1 + hydrogen atom, [H]	113.5
C-H	Fc1cc2c[c]cc(S)c2[nH]1 + hydrogen atom, [H]	113.1
C-S	Fc1cc2ccc[c]c2[nH]1 + sulfanyl radical, [SH]	90.3
N-H	FC1=Cc2cccc(S)c2[N]1 + hydrogen atom, [H]	85.0
S-H	Fc1cc2cccc([S])c2[nH]1 + hydrogen atom, [H]	76.7